**Enthalpies of homolysis (computed, isolated molecules, 298.15 K, ±2 kJ/mol)**

**Oc1cc(-c2ccccc2)[nH]n1**

{"bond": "C-O", "radicals_formed": "hydroxyl radical, [OH] + [c]1cc(-c2ccccc2)[nH]n1", "enthalpy_of_homolysis_kj_per_mol": 491.8}
{"bond": "C-C", "radicals_formed": "Oc1c[c][nH]n1 + phenyl radical, [c]1ccccc1", "enthalpy_of_homolysis_kj_per_mol": 525.3}
{"bond": "O-H", "radicals_formed": "[O]c1cc(-c2ccccc2)[nH]n1 + hydrogen atom, [H]", "enthalpy_of_homolysis_kj_per_mol": 366.6}
{"bond": "C-H", "radicals_formed": "Oc1[c]c(-c2ccccc2)[nH]n1 + hydrogen atom, [H]", "enthalpy_of_homolysis_kj_per_mol": 508.9}
{"bond": "C-H", "radicals_formed": "Oc1cc(-c2[c]cccc2)[nH]n1 + hydrogen atom, [H]", "enthalpy_of_homolysis_kj_per_mol": 468.4}
{"bond": "C-H", "radicals_formed": "Oc1cc(-c2c[c]ccc2)[nH]n1 + hydrogen atom, [H]", "enthalpy_of_homolysis_kj_per_mol": 472.2}
{"bond": "C-H", "radicals_formed": "Oc1cc(-c2cc[c]cc2)[nH]n1 + hydrogen atom, [H]", "enthalpy_of_homolysis_kj_per_mol": 473.3}
{"bond": "N-H", "radicals_formed": "OC1=N[N]C(c2ccccc2)=C1 + hydrogen atom, [H]", "enthalpy_of_homolysis_kj_per_mol": 394.6}

**Oc1cc(C(F)(F)F)n[nH]1**

{"bond": "C-O", "radicals_formed": "hydroxyl radical, [OH] + FC(F)(F)c1c[c][nH]n1", "enthalpy_of_homolysis_kj_per_mol": 487.6}
{"bond": "C-C", "radicals_formed": "Oc1c[c]n[nH]1 + F[C](F)F", "enthalpy_of_homolysis_kj_per_mol": 473.4}
{"bond": "C-F", "radicals_formed": "Oc1cc([C](F)F)n[nH]1 + fluorine atom, [F]", "enthalpy_of_homolysis_kj_per_mol": 506.2}
{"bond": "O-H", "radicals_formed": "[O]c1cc(C(F)(F)F)n[nH]1 + hydrogen atom, [H]", "enthalpy_of_homolysis_kj_per_mol": 328.8}
{"bond": "C-H", "radicals_formed": "Oc1[c]c(C(F)(F)F)n[nH]1 + hydrogen atom, [H]", "enthalpy_of_homolysis_kj_per_mol": 512.0}
{"bond": "N-H", "radicals_formed": "OC1=CC(C(F)(F)F)=N[N]1 + hydrogen atom, [H]", "enthalpy_of_homolysis_kj_per_mol": 404.8}

**Oc1cc(Cc2ccccc2)n[nH]1**

{"bond": "C-O", "radicals_formed": "hydroxyl radical, [OH] + [c]1cc(Cc2ccccc2)n[nH]1", "enthalpy_of_homolysis_kj_per_mol": 484.2}
{"bond": "C-C", "radicals_formed": "Oc1c[c]n[nH]1 + benzyl radical, [CH2]c1ccccc1", "enthalpy_of_homolysis_kj_per_mol": 403.5}
{"bond": "C-C", "radicals_formed": "[CH2]c1cc(O)[nH]n1 + phenyl radical, [c]1ccccc1", "enthalpy_of_homolysis_kj_per_mol": 388.2}
{"bond": "O-H", "radicals_formed": "[O]c1cc(Cc2ccccc2)n[nH]1 + hydrogen atom, [H]", "enthalpy_of_homolysis_kj_per_mol": 320.3}
{"bond": "C-H", "radicals_formed": "Oc1[c]c(Cc2ccccc2)n[nH]1 + hydrogen atom, [H]", "enthalpy_of_homolysis_kj_per_mol": 506.4}
{"bond": "C-H", "radicals_formed": "Oc1cc([CH]c2ccccc2)n[nH]1 + hydrogen atom, [H]", "enthalpy_of_homolysis_kj_per_mol": 348.5}
{"bond": "C-H", "radicals_formed": "Oc1cc(Cc2[c]cccc2)n[nH]1 + hydrogen atom, [H]", "enthalpy_of_homolysis_kj_per_mol": 470.8}
{"bond": "C-H", "radicals_formed": "Oc1cc(Cc2c[c]ccc2)n[nH]1 + hydrogen atom, [H]", "enthalpy_of_homolysis_kj_per_mol": 470.2}
{"bond": "C-H", "radicals_formed": "Oc1cc(Cc2cc[c]cc2)n[nH]1 + hydrogen atom, [H]", "enthalpy_of_homolysis_kj_per_mol": 472.0}
{"bond": "N-H", "radicals_formed": "OC1=CC(Cc2ccccc2)=N[N]1 + hydrogen atom, [H]", "enthalpy_of_homolysis_kj_per_mol": 393.2}

**Oc1cc(S)n[nH]1**

{"bond": "C-O", "radicals_formed": "hydroxyl radical, [OH] + Sc1c[c][nH]n1", "enthalpy_of_homolysis_kj_per_mol": 485.0}
{"bond": "C-S", "radicals_formed": "Oc1c[c]n[nH]1 + sulfanyl radical, [SH]", "enthalpy_of_homolysis_kj_per_mol": 383.8}
{"bond": "O-H", "radicals_formed": "[O]c1cc(S)n[nH]1 + hydrogen atom, [H]", "enthalpy_of_homolysis_kj_per_mol": 319.2}
{"bond": "C-H", "radicals_formed": "Oc1[c]c(S)n[nH]1 + hydrogen atom, [H]", "enthalpy_of_homolysis_kj_per_mol": 508.7}
{"bond": "S-H", "radicals_formed": "Oc1cc([S])n[nH]1 + hydrogen atom, [H]", "enthalpy_of_homolysis_kj_per_mol": 337.0}
{"bond": "N-H", "radicals_formed": "OC1=CC(S)=N[N]1 + hydrogen atom, [H]", "enthalpy_of_homolysis_kj_per_mol": 374.9}

**Sc1cc(C2CC2)[nH]n1**

{"bond": "C-S", "radicals_formed": "sulfanyl radical, [SH] + [c]1cc(C2CC2)[nH]n1", "enthalpy_of_homolysis_kj_per_mol": 384.3}
{"bond": "C-C", "radicals_formed": "Sc1c[c][nH]n1 + [CH]1CC1", "enthalpy_of_homolysis_kj_per_mol": 501.7}
{"bond": "S-H", "radicals_formed": "[S]c1cc(C2CC2)[nH]n1 + hydrogen atom, [H]", "enthalpy_of_homolysis_kj_per_mol": 335.8}
{"bond": "C-H", "radicals_formed": "Sc1[c]c(C2CC2)[nH]n1 + hydrogen atom, [H]", "enthalpy_of_homolysis_kj_per_mol": 505.1}
{"bond": "C-H", "radicals_formed": "Sc1cc([C]2CC2)[nH]n1 + hydrogen atom, [H]", "enthalpy_of_homolysis_kj_per_mol": 409.6}
{"bond": "C-H", "radicals_formed": "Sc1cc(C2[CH]C2)[nH]n1 + hydrogen atom, [H]", "enthalpy_of_homolysis_kj_per_mol": 453.4}
{"bond": "N-H", "radicals_formed": "SC1=N[N]C(C2CC2)=C1 + hydrogen atom, [H]", "enthalpy_of_homolysis_kj_per_mol": 399.1}

**Sc1cc(Cc2ccccc2)[nH]n1**

{"bond": "C-S", "radicals_formed": "sulfanyl radical, [SH] + [c]1cc(Cc2ccccc2)[nH]n1", "enthalpy_of_homolysis_kj_per_mol": 385.4}
{"bond": "C-C", "radicals_formed": "Sc1c[c][nH]n1 + benzyl radical, [CH2]c1ccccc1", "enthalpy_of_homolysis_kj_per_mol": 414.6}
{"bond": "C-C", "radicals_formed": "[CH2]c1cc(S)n[nH]1 + phenyl radical, [c]1ccccc1", "enthalpy_of_homolysis_kj_per_mol": 380.9}
{"bond": "S-H", "radicals_formed": "[S]c1cc(Cc2ccccc2)[nH]n1 + hydrogen atom, [H]", "enthalpy_of_homolysis_kj_per_mol": 336.8}
{"bond": "C-H", "radicals_formed": "Sc1[c]c(Cc2ccccc2)[nH]n1 + hydrogen atom, [H]", "enthalpy_of_homolysis_kj_per_mol": 506.4}
{"bond": "C-H", "radicals_formed": "Sc1cc([CH]c2ccccc2)[nH]n1 + hydrogen atom, [H]", "enthalpy_of_homolysis_kj_per_mol": 344.2}
{"bond": "C-H", "radicals_formed": "Sc1cc(Cc2[c]cccc2)[nH]n1 + hydrogen atom, [H]", "enthalpy_of_homolysis_kj_per_mol": 472.3}
{"bond": "C-H", "radicals_formed": "Sc1cc(Cc2c[c]ccc2)[nH]n1 + hydrogen atom, [H]", "enthalpy_of_homolysis_kj_per_mol": 472.0}
{"bond": "C-H", "radicals_formed": "Sc1cc(Cc2cc[c]cc2)[nH]n1 + hydrogen atom, [H]", "enthalpy_of_homolysis_kj_per_mol": 473.1}
{"bond": "N-H", "radicals_formed": "SC1=N[N]C(Cc2ccccc2)=C1 + hydrogen atom, [H]", "enthalpy_of_homolysis_kj_per_mol": 410.1}

**c1ccc(Cc2cc(-c3ccccc3)n[nH]2)cc1**

{"bond": "C-C", "radicals_formed": "phenyl radical, [c]1ccccc1 + [CH2]c1cc(-c2ccccc2)n[nH]1", "enthalpy_of_homolysis_kj_per_mol": 380.2}
{"bond": "C-C", "radicals_formed": "benzyl radical, [CH2]c1ccccc1 + [c]1cc(-c2ccccc2)n[nH]1", "enthalpy_of_homolysis_kj_per_mol": 414.4}
{"bond": "C-C", "radicals_formed": "[c]1cc(Cc2ccccc2)[nH]n1 + phenyl radical, [c]1ccccc1", "enthalpy_of_homolysis_kj_per_mol": 518.5}
{"bond": "C-H", "radicals_formed": "[c]1ccc(Cc2cc(-c3ccccc3)n[nH]2)cc1 + hydrogen atom, [H]", "enthalpy_of_homolysis_kj_per_mol": 472.8}
{"bond": "C-H", "radicals_formed": "[c]1cccc(Cc2cc(-c3ccccc3)n[nH]2)c1 + hydrogen atom, [H]", "enthalpy_of_homolysis_kj_per_mol": 471.7}
{"bond": "C-H", "radicals_formed": "[c]1ccccc1Cc1cc(-c2ccccc2)n[nH]1 + hydrogen atom, [H]", "enthalpy_of_homolysis_kj_per_mol": 471.6}
{"bond": "C-H", "radicals_formed": "[CH](c1ccccc1)c1cc(-c2ccccc2)n[nH]1 + hydrogen atom, [H]", "enthalpy_of_homolysis_kj_per_mol": 342.5}
{"bond": "C-H", "radicals_formed": "[c]1c(-c2ccccc2)n[nH]c1Cc1ccccc1 + hydrogen atom, [H]", "enthalpy_of_homolysis_kj_per_mol": 501.2}
{"bond": "C-H", "radicals_formed": "[c]1ccccc1-c1cc(Cc2ccccc2)[nH]n1 + hydrogen atom, [H]", "enthalpy_of_homolysis_kj_per_mol": 469.4}
{"bond": "C-H", "radicals_formed": "[c]1cccc(-c2cc(Cc3ccccc3)[nH]n2)c1 + hydrogen atom, [H]", "enthalpy_of_homolysis_kj_per_mol": 470.2}
{"bond": "C-H", "radicals_formed": "[c]1ccc(-c2cc(Cc3ccccc3)[nH]n2)cc1 + hydrogen atom, [H]", "enthalpy_of_homolysis_kj_per_mol": 471.9}
{"bond": "N-H", "radicals_formed": "C1=C(Cc2ccccc2)[N]N=C1c1ccccc1 + hydrogen atom, [H]", "enthalpy_of_homolysis_kj_per_mol": 413.2}

**c1ccc(Cc2cc(C3CC3)[nH]n2)cc1**

{"bond": "C-C", "radicals_formed": "phenyl radical, [c]1ccccc1 + [CH2]c1cc(C2CC2)[nH]n1", "enthalpy_of_homolysis_kj_per_mol": 388.3}
{"bond": "C-C", "radicals_formed": "benzyl radical, [CH2]c1ccccc1 + [c]1cc(C2CC2)[nH]n1", "enthalpy_of_homolysis_kj_per_mol": 403.9}
{"bond": "C-C", "radicals_formed": "[c]1cc(Cc2ccccc2)n[nH]1 + [CH]1CC1", "enthalpy_of_homolysis_kj_per_mol": 500.8}
{"bond": "C-H", "radicals_formed": "[c]1ccc(Cc2cc(C3CC3)[nH]n2)cc1 + hydrogen atom, [H]", "enthalpy_of_homolysis_kj_per_mol": 472.0}
{"bond": "C-H", "radicals_formed": "[c]1cccc(Cc2cc(C3CC3)[nH]n2)c1 + hydrogen atom, [H]", "enthalpy_of_homolysis_kj_per_mol": 470.2}
{"bond": "C-H", "radicals_formed": "[c]1ccccc1Cc1cc(C2CC2)[nH]n1 + hydrogen atom, [H]", "enthalpy_of_homolysis_kj_per_mol": 470.9}
{"bond": "C-H", "radicals_formed": "[CH](c1ccccc1)c1cc(C2CC2)[nH]n1 + hydrogen atom, [H]", "enthalpy_of_homolysis_kj_per_mol": 342.4}
{"bond": "C-H", "radicals_formed": "[c]1c(Cc2ccccc2)n[nH]c1C1CC1 + hydrogen atom, [H]", "enthalpy_of_homolysis_kj_per_mol": 503.2}
{"bond": "C-H", "radicals_formed": "c1ccc(Cc2cc([C]3CC3)[nH]n2)cc1 + hydrogen atom, [H]", "enthalpy_of_homolysis_kj_per_mol": 410.2}
{"bond": "C-H", "radicals_formed": "[CH]1CC1c1cc(Cc2ccccc2)n[nH]1 + hydrogen atom, [H]", "enthalpy_of_homolysis_kj_per_mol": 454.1}
{"bond": "N-H", "radicals_formed": "C1=C(C2CC2)[N]N=C1Cc1ccccc1 + hydrogen atom, [H]", "enthalpy_of_homolysis_kj_per_mol": 418.7}